# Reaction enthalpies from bond strengths (calculated, isolated molecules, 298.15 K, bond dissociation enthalpies in kJ/mol, machine-learned potential, ±2 kJ/mol)

CC(CCO)CC(=O)O + chlorine, ClCl → hydrogen chloride, Cl + CC(CC(=O)O)CC(O)Cl; broken H-C in CC(CCO)CC(=O)O 390.3, Cl-Cl in chlorine, ClCl 242.0; formed H-Cl in hydrogen chloride, Cl 431.1, C-Cl in CC(CC(=O)O)CC(O)Cl 348.4; ΔH 632.3 - 779.5 = -147.2 kJ/mol

CC(CCO)CC(C)(C)C + hydrogen, [H][H] → water, O + CCC(C)CC(C)(C)C; broken O-C in CC(CCO)CC(C)(C)C 393.4, H-H in hydrogen, [H][H] 435.4; formed O-H in water, O 496.4, C-H in CCC(C)CC(C)(C)C 422.0; ΔH 828.8 - 918.4 = -89.6 kJ/mol

CC(CCO)CCO + hydrogen, [H][H] → ethanol, CCO + 1-butanol, CCCCO; broken C-C in CC(CCO)CCO 367.0, H-H in hydrogen, [H][H] 435.4; formed C-H in ethanol, CCO 426.3, C-H in 1-butanol, CCCCO 411.8; ΔH 802.4 - 838.1 = -35.7 kJ/mol

CC(CCO)CS(C)(=O)=O + hydrogen bromide, Br → CC(CCBr)CS(C)(=O)=O + water, O; broken C-O in CC(CCO)CS(C)(=O)=O 403.0, Br-H in hydrogen bromide, Br 364.7; formed C-Br in CC(CCBr)CS(C)(=O)=O 297.8, O-H in water, O 496.4; ΔH 767.7 - 794.2 = -26.5 kJ/mol